Computed reaction thermochemistry (isolated molecules, 298.15 K, ±2 to 5 kJ/mol):

reaction: heat of reaction (kJ/mol)
- [SiH3]c1ccon1 + O[N+](=O)[O-] ⇌ O=[N+]([O-])c1conc1[SiH3] + O: -110
- NCN1CCC(Cc2ccccc2)CC1 + ClCl ⇌ NCN1CCC(Cc2ccc(Cl)cc2)CC1 + Cl: -122
- Fc1c[nH]c2cc(Cl)ccc12 + O[N+](=O)[O-] ⇌ O=[N+]([O-])c1[nH]c2cc(Cl)ccc2c1F + O: -110
- COCC1CC1CN + [H][H] ⇌ COCC(C)CCN: -147
- C=CCC(=O)Nc1cccc(SC)c1 + Br ⇌ CSc1cccc(NC(=O)CCCBr)c1: -71
- O=CC(CCl)Cc1ccc(C(F)(F)F)cc1 + O ⇌ O=CC(CO)Cc1ccc(C(F)(F)F)cc1 + Cl: 17
- OCc1ccc2ccccc2c1 + ClCl ⇌ OCc1ccc2cccc(Cl)c2c1 + Cl: -123
- O=C(O)c1cccc(Nc2cccc(OC(=O)n3cnnn3)c2)c1 + CO ⇌ COC(=O)c1cccc(Nc2cccc(OC(=O)n3cnnn3)c2)c1 + O: -21